Electron affinities of radicals (computed, isolated molecules, 298.15 K, ±1.9 kJ/mol):

radical: anion; electron affinity (kJ/mol)
[CH2]C(=O)NC(C)CCl: [CH2-]C(=O)NC(C)CCl; 168
CC(=O)[N]C(C)CCl: CC(=O)[N-]C(C)CCl; 294